## Calculated bonds broken and formed (gas phase, 298.15 K, bond dissociation enthalpies in kJ/mol, ±1.9 kJ/mol)

C=CCC(=O)C=C + hydrogen chloride (Cl) → C=CCC(=O)Cl + ethylene (C=C); broken C-C in C=CCC(=O)C=C 397.3, Cl-H in hydrogen chloride (Cl) 431.1; formed C-Cl in C=CCC(=O)Cl 352.3, C-H in ethylene (C=C) 462.1; ΔH 828.4 - 814.4 = 14.0 kJ/mol